Conformers, computed (isolated molecules, atoms numbered as in the SMILES, hydrogens last, ±0.004 eV):

**O=C(O[C@H]1CCOC1)c1ccccc1Nc1nnc[nH]1**

{"conformer": "1", "shape": "O1-C2-O3-C4 -18°; C2-O3-C4-C5 162°; O1-C2-C9-C10 -28°; C13-C14-N15-C16 19°; C14-N15-C16-N17 -20°; hydrogen bond N20-H···O7 2.08 Å", "energy_above_the_lowest_ev": 0.000}
{"conformer": "2", "shape": "O1-C2-O3-C4 2°; C2-O3-C4-C5 83°; O1-C2-C9-C10 -179°; C13-C14-N15-C16 1°; C14-N15-C16-N17 2°; hydrogen bond N15-H···O1 1.79 Å", "energy_above_the_lowest_ev": 0.010}
{"conformer": "3", "shape": "O1-C2-O3-C4 1°; C2-O3-C4-C5 171°; O1-C2-C9-C10 180°; C13-C14-N15-C16 -1°; C14-N15-C16-N17 4°; hydrogen bond N15-H···O1 1.79 Å", "energy_above_the_lowest_ev": 0.013}
{"conformer": "4", "shape": "O1-C2-O3-C4 -1°; C2-O3-C4-C5 175°; O1-C2-C9-C10 172°; C13-C14-N15-C16 8°; C14-N15-C16-N17 -142°; hydrogen bond N15-H···O1 1.87 Å", "energy_above_the_lowest_ev": 0.118}

**c1nn[nH]c1/N=N/[C@H]1CCC[C@H]2OCC[C@H]21**

{"conformer": "1", "shape": "N4-C5-N6-N7 0°; N6-N7-C8-C9 122°; N7 on C8 equatorial; O13 on C12 equatorial; C15 on C16 axial", "energy_above_the_lowest_ev": 0.000}
{"conformer": "2", "shape": "N4-C5-N6-N7 -1°; N6-N7-C8-C9 -10°; N7 on C8 equatorial; O13 on C12 equatorial; C15 on C16 axial", "energy_above_the_lowest_ev": 0.030}
{"conformer": "3", "shape": "N4-C5-N6-N7 179°; N6-N7-C8-C9 120°; N7 on C8 equatorial; O13 on C12 equatorial; C15 on C16 axial", "energy_above_the_lowest_ev": 0.055}
{"conformer": "4", "shape": "N4-C5-N6-N7 -180°; N6-N7-C8-C9 115°", "energy_above_the_lowest_ev": 0.131}

**c1nn[nH]c1/N=N/[C@H]1CCC[C@H]2OCC[C@@H]21**

{"conformer": "1", "shape": "N4-C5-N6-N7 -1°; N6-N7-C8-C9 118°; N7 on C8 equatorial; O13 on C12 equatorial; C15 on C16 equatorial", "energy_above_the_lowest_ev": 0.000}
{"conformer": "2", "shape": "N4-C5-N6-N7 0°; N6-N7-C8-C9 -111°; N7 on C8 equatorial; O13 on C12 equatorial; C15 on C16 equatorial", "energy_above_the_lowest_ev": 0.050}
{"conformer": "3", "shape": "N4-C5-N6-N7 -179°; N6-N7-C8-C9 -110°; N7 on C8 equatorial; O13 on C12 equatorial; C15 on C16 equatorial", "energy_above_the_lowest_ev": 0.118}
{"conformer": "4", "shape": "N4-C5-N6-N7 180°; N6-N7-C8-C9 127°", "energy_above_the_lowest_ev": 0.294}

**c1nn[nH]c1/N=N/[C@H]1CCC[C@@H]2OCC[C@H]12**

{"conformer": "1", "shape": "N4-C5-N6-N7 -1°; N6-N7-C8-C9 121°; N7 on C8 equatorial; O13 on C12 axial; C15 on C16 equatorial", "energy_above_the_lowest_ev": 0.000}
{"conformer": "2", "shape": "N4-C5-N6-N7 179°; N6-N7-C8-C9 122°; N7 on C8 equatorial; O13 on C12 axial; C15 on C16 equatorial", "energy_above_the_lowest_ev": 0.059}
{"conformer": "3", "shape": "N4-C5-N6-N7 1°; N6-N7-C8-C9 122°", "energy_above_the_lowest_ev": 0.149}
{"conformer": "4", "shape": "N4-C5-N6-N7 -180°; N6-N7-C8-C9 -61°; N7 on C8 equatorial; O13 on C12 axial; C15 on C16 equatorial", "energy_above_the_lowest_ev": 0.160}
{"conformer": "5", "shape": "N4-C5-N6-N7 0°; N6-N7-C8-C9 117°", "energy_above_the_lowest_ev": 0.190}

**c1nn[nH]c1/N=N/[C@H]1CCC[C@@H]2OCC[C@@H]12**

{"conformer": "1", "shape": "N4-C5-N6-N7 0°; N6-N7-C8-C9 121°; N7 on C8 axial; O13 on C12 equatorial; C15 on C16 equatorial", "energy_above_the_lowest_ev": 0.000}
{"conformer": "2", "shape": "N4-C5-N6-N7 1°; N6-N7-C8-C9 126°; N7 on C8 axial; O13 on C12 equatorial; C15 on C16 equatorial", "energy_above_the_lowest_ev": 0.001}
{"conformer": "3", "shape": "N4-C5-N6-N7 179°; N6-N7-C8-C9 121°; N7 on C8 axial; O13 on C12 equatorial; C15 on C16 equatorial", "energy_above_the_lowest_ev": 0.052}
{"conformer": "4", "shape": "N4-C5-N6-N7 -1°; N6-N7-C8-C9 12°; N7 on C8 axial; O13 on C12 equatorial; C15 on C16 equatorial", "energy_above_the_lowest_ev": 0.061}
{"conformer": "5", "shape": "N4-C5-N6-N7 -179°; N6-N7-C8-C9 19°; N7 on C8 axial; O13 on C12 equatorial; C15 on C16 equatorial", "energy_above_the_lowest_ev": 0.118}

**O=C(CCCl)SCOC(F)(F)F**

{"conformer": "1", "shape": "O1-C2-C3-C4 8°; C2-C3-C4-Cl5 179°; O1-C2-S6-C7 5°; C2-S6-C7-O8 104°; S6-C7-O8-C9 -89°", "energy_above_the_lowest_ev": 0.000}
{"conformer": "2", "shape": "O1-C2-C3-C4 34°; C2-C3-C4-Cl5 69°; O1-C2-S6-C7 4°; C2-S6-C7-O8 86°; S6-C7-O8-C9 180°", "energy_above_the_lowest_ev": 0.004}
{"conformer": "3", "shape": "O1-C2-C3-C4 -5°; C2-C3-C4-Cl5 -179°; O1-C2-S6-C7 -3°; C2-S6-C7-O8 -86°; S6-C7-O8-C9 -178°", "energy_above_the_lowest_ev": 0.017}
{"conformer": "4", "shape": "O1-C2-C3-C4 -8°; C2-C3-C4-Cl5 179°; O1-C2-S6-C7 2°; C2-S6-C7-O8 85°; S6-C7-O8-C9 -175°", "energy_above_the_lowest_ev": 0.019}
{"conformer": "5", "shape": "O1-C2-C3-C4 -41°; C2-C3-C4-Cl5 -67°; O1-C2-S6-C7 -1°; C2-S6-C7-O8 178°; S6-C7-O8-C9 98°", "energy_above_the_lowest_ev": 0.090}